Relaxed molecules, calculated positions (Å). Atoms in the order of the SMILES, hydrogens last

atom,x (Å),y (Å),z (Å)
O1,2.696,1.691,-2.715
C2,2.271,1.102,-1.746
C3,0.855,1.033,-1.389
C4,0.506,0.349,-0.299
O5,-0.801,0.272,0.096
P6,-1.227,-0.777,1.215
O7,-0.211,-1.053,2.217
O8,-1.704,-1.989,0.338
O9,-2.582,-0.170,1.725
H10,2.957,0.570,-1.063
H11,0.129,1.532,-2.013
H12,1.216,-0.153,0.346
H13,-1.648,-2.824,0.813
H14,-2.458,0.415,2.477

Bonds of each atom but hydrogen, with their lengths:
O1: C2 1.211
C2: O1 1.211, C3 1.462, H10 1.105
C3: C2 1.462, C4 1.333, H11 1.080
C4: C3 1.333, O5 1.368, H12 1.083
O5: C4 1.368, P6 1.592
P6: O5 1.592, O7 1.453, O8 1.570, O9 1.570
O7: P6 1.453
O8: P6 1.570, H13 0.962
O9: P6 1.570, H14 0.961

Double bonds: O1=C2, C3=C4, P6=O7

C3=C4 E: C2 and O5 on opposite sides

SMILES: O=C/C=C/OP(=O)(O)O

---

atom,x (Å),y (Å),z (Å)
O1,-1.229,3.006,-0.172
C2,-0.289,2.360,0.248
C3,0.796,1.832,-0.671
C4,0.487,0.403,-1.047
C5,-0.635,0.120,-1.829
C6,-0.943,-1.186,-2.172
C7,-0.127,-2.226,-1.732
C8,-0.464,-3.628,-2.143
F9,-0.300,-3.807,-3.463
F10,0.296,-4.537,-1.527
F11,-1.742,-3.928,-1.875
C12,0.987,-1.961,-0.950
C13,1.287,-0.647,-0.607
C14,-0.200,2.020,1.670
C15,-1.044,2.272,2.709
C16,-0.443,1.692,3.861
C17,0.722,1.134,3.435
O18,0.891,1.322,2.106
H19,0.795,2.466,-1.555
H20,1.768,1.887,-0.184
H21,-1.270,0.931,-2.160
H22,-1.812,-1.401,-2.777
H23,1.615,-2.770,-0.609
H24,2.149,-0.436,0.012
H25,-1.976,2.803,2.635
H26,-0.818,1.688,4.868
H27,1.502,0.592,3.936

Bonds of each atom but hydrogen, with their lengths:
O1: C2 1.215
C2: O1 1.215, C3 1.517, C14 1.465
C3: C2 1.517, C4 1.510, H19 1.088, H20 1.089
C4: C3 1.510, C5 1.397, C13 1.391
C5: C4 1.397, C6 1.385, H21 1.082
C6: C5 1.385, C7 1.393, H22 1.080
C7: C6 1.393, C8 1.499, C12 1.387
C8: C7 1.499, F9 1.342, F10 1.335, F11 1.340
F9: C8 1.342
F10: C8 1.335
F11: C8 1.340
C12: C7 1.387, C13 1.391, H23 1.079
C13: C4 1.391, C12 1.391, H24 1.082
C14: C2 1.465, C15 1.362, O18 1.367
C15: C14 1.362, C16 1.423, H25 1.075
C16: C15 1.423, C17 1.360, H26 1.075
C17: C16 1.360, O18 1.353, H27 1.074
O18: C14 1.367, C17 1.353

Double bond: O1=C2
Aromatic bonds: C4:C5, C4:C13, C5:C6, C6:C7, C7:C12, C12:C13, C14:C15, C14:O18, C15:C16, C16:C17, C17:O18

SMILES: O=C(Cc1ccc(C(F)(F)F)cc1)c1ccco1

---

atom,x (Å),y (Å),z (Å)
C1,4.103,-0.782,0.046
N2,2.984,-1.019,0.948
C3,1.844,-0.543,0.642
C4,0.721,-0.764,1.616
C5,0.209,0.526,2.226
C6,-1.039,0.414,3.057
O7,0.768,1.586,2.042
C8,1.561,0.272,-0.612
C9,0.119,0.270,-1.038
C10,-0.708,1.367,-0.794
C11,-2.048,1.346,-1.159
C12,-2.549,0.208,-1.772
N13,-3.965,0.171,-2.154
O14,-4.377,-0.841,-2.702
O15,-4.647,1.153,-1.898
C16,-1.756,-0.899,-2.035
C17,-0.420,-0.856,-1.665
H18,3.974,-1.327,-0.892
H19,4.224,0.278,-0.189
H20,5.012,-1.137,0.520
H21,1.087,-1.401,2.423
H22,-0.123,-1.279,1.151
H23,-0.961,-0.413,3.763
H24,-1.881,0.199,2.395
H25,-1.221,1.345,3.584
H26,2.176,-0.115,-1.425
H27,1.889,1.294,-0.415
H28,-0.300,2.240,-0.303
H29,-2.700,2.185,-0.978
H30,-2.187,-1.762,-2.519
H31,0.214,-1.711,-1.863

Bonds of each atom but hydrogen, with their lengths:
C1: N2 1.457, H18 1.092, H19 1.092, H20 1.085
N2: C1 1.457, C3 1.273
C3: N2 1.273, C4 1.503, C8 1.522
C4: C3 1.503, C5 1.516, H21 1.091, H22 1.093
C5: C4 1.516, C6 1.504, O7 1.212
C6: C5 1.504, H23 1.090, H24 1.092, H25 1.085
O7: C5 1.212
C8: C3 1.522, C9 1.504, H26 1.090, H27 1.091
C9: C8 1.504, C10 1.395, C17 1.397
C10: C9 1.395, C11 1.389, H28 1.082
C11: C10 1.389, C12 1.386, H29 1.078
C12: C11 1.386, N13 1.467, C16 1.387
N13: C12 1.467, O14 1.222, O15 1.223
O14: N13 1.222
O15: N13 1.223
C16: C12 1.387, C17 1.387, H30 1.079
C17: C9 1.397, C16 1.387, H31 1.083

Double bonds: N2=C3, C5=O7, N13=O14
Aromatic bonds: C9:C10, C9:C17, C10:C11, C11:C12, C12:C16, C16:C17

N2=C3 E: C1 and C4 on opposite sides

SMILES: C/N=C(/CC(C)=O)Cc1ccc([N+](=O)[O-])cc1

---

atom,x (Å),y (Å),z (Å)
C1,-1.192,2.217,2.989
C2,-0.199,1.585,2.126
C3,0.600,1.050,1.396
C4,1.584,0.460,0.486
C5,2.838,1.327,0.523
O6,3.436,1.691,-0.455
C7,1.057,0.249,-0.934
Si8,-0.389,-0.947,-1.101
C9,-2.010,-0.122,-0.678
C10,-0.438,-1.527,-2.877
C11,-0.109,-2.404,0.038
H12,-2.194,1.878,2.730
H13,-1.009,1.974,4.034
H14,-1.161,3.299,2.880
H15,1.895,-0.503,0.911
H16,3.178,1.601,1.537
H17,0.783,1.220,-1.355
H18,1.884,-0.117,-1.549
H19,-2.842,-0.811,-0.835
H20,-2.179,0.754,-1.304
H21,-2.025,0.202,0.362
H22,0.464,-2.082,-3.136
H23,-0.516,-0.682,-3.563
H24,-1.296,-2.179,-3.054
H25,-0.894,-3.152,-0.091
H26,0.846,-2.891,-0.163
H27,-0.118,-2.093,1.084

Bonds of each atom but hydrogen, with their lengths:
C1: C2 1.460, H12 1.089, H13 1.088, H14 1.088
C2: C1 1.460, C3 1.207
C3: C2 1.207, C4 1.464
C4: C3 1.464, C5 1.525, C7 1.529, H15 1.098
C5: C4 1.525, O6 1.203, H16 1.104
O6: C5 1.203
C7: C4 1.529, Si8 1.884, H17 1.093, H18 1.094
Si8: C7 1.884, C9 1.867, C10 1.869, C11 1.870
C9: Si8 1.867, H19 1.092, H20 1.090, H21 1.089
C10: Si8 1.869, H22 1.090, H23 1.091, H24 1.092
C11: Si8 1.870, H25 1.092, H26 1.091, H27 1.091

Double bond: C5=O6
Triple bond: C2#C3

C4 [C@H]: H15, C5, C7 anticlockwise seen from C3

SMILES: CC#C[C@H](C=O)C[Si](C)(C)C

---

atom,x (Å),y (Å),z (Å)
O1,-0.897,1.381,-2.750
C2,-1.796,0.855,-2.148
O3,-3.093,1.106,-2.424
C4,-1.648,-0.156,-1.046
C5,-0.243,-0.210,-0.467
C6,-0.076,-1.434,0.430
C7,1.329,-1.506,1.025
C8,1.635,-0.231,1.785
Br9,3.443,-0.321,2.528
C10,1.498,0.999,0.909
C11,0.091,1.059,0.314
H12,-3.096,1.734,-3.157
H13,-1.927,-1.123,-1.473
H14,-2.388,0.060,-0.273
H15,0.463,-0.290,-1.299
H16,-0.814,-1.391,1.238
H17,-0.281,-2.346,-0.136
H18,1.429,-2.368,1.683
H19,2.063,-1.620,0.223
H20,0.994,-0.147,2.662
H21,1.711,1.897,1.487
H22,2.235,0.945,0.105
H23,0.006,1.931,-0.333
H24,-0.640,1.177,1.122

Bonds of each atom but hydrogen, with their lengths:
O1: C2 1.203
C2: O1 1.203, O3 1.350, C4 1.503
O3: C2 1.350, H12 0.965
C4: C2 1.503, C5 1.521, H13 1.093, H14 1.092
C5: C4 1.521, C6 1.527, C11 1.527, H15 1.094
C6: C5 1.527, C7 1.527, H16 1.095, H17 1.093
C7: C6 1.527, C8 1.516, H18 1.089, H19 1.093
C8: C7 1.516, Br9 1.957, C10 1.516, H20 1.090
Br9: C8 1.957
C10: C8 1.516, C11 1.529, H21 1.089, H22 1.092
C11: C5 1.527, C10 1.529, H23 1.089, H24 1.096

Double bond: O1=C2

C8 [C@@H]: H20, Br9, C10 clockwise seen from C7

SMILES: O=C(O)C[C@@H]1CC[C@@H](Br)CC1

---

atom,x (Å),y (Å),z (Å)
C1,-0.052,0.648,3.145
O2,0.935,1.164,2.252
C3,0.599,1.122,0.938
C4,1.738,1.670,0.123
S5,2.936,0.443,-0.382
C6,3.483,-0.288,1.128
O7,2.252,-0.563,-1.142
O8,4.034,1.157,-0.961
N9,-0.521,0.686,0.562
C10,-0.858,0.611,-0.850
C11,-1.744,-0.605,-1.141
C12,-3.064,-0.482,-0.386
C13,-2.008,-0.635,-2.643
C14,-1.018,-1.881,-0.722
H15,0.384,0.729,4.134
H16,-0.968,1.230,3.076
H17,-0.280,-0.389,2.903
H18,1.398,2.098,-0.819
H19,2.280,2.424,0.689
H20,4.271,-0.979,0.838
H21,2.656,-0.817,1.592
H22,3.873,0.487,1.781
H23,0.027,0.549,-1.488
H24,-1.416,1.516,-1.114
H25,-3.692,-1.354,-0.574
H26,-2.887,-0.408,0.685
H27,-3.612,0.406,-0.704
H28,-2.657,-1.473,-2.900
H29,-2.499,0.284,-2.974
H30,-1.078,-0.745,-3.202
H31,-0.854,-1.892,0.356
H32,-0.049,-1.959,-1.215
H33,-1.615,-2.757,-0.984

Bonds of each atom but hydrogen, with their lengths:
C1: O2 1.428, H15 1.084, H16 1.087, H17 1.089
O2: C1 1.428, C3 1.357
C3: O2 1.357, C4 1.504, N9 1.259
C4: C3 1.504, S5 1.788, H18 1.089, H19 1.087
S5: C4 1.788, C6 1.765, O7 1.434, O8 1.432
C6: S5 1.765, H20 1.087, H21 1.086, H22 1.086
O7: S5 1.434
O8: S5 1.432
N9: C3 1.259, C10 1.454
C10: N9 1.454, C11 1.532, H23 1.093, H24 1.095
C11: C10 1.532, C12 1.526, C13 1.525, C14 1.527
C12: C11 1.526, H25 1.091, H26 1.088, H27 1.091
C13: C11 1.525, H28 1.091, H29 1.093, H30 1.091
C14: C11 1.527, H31 1.090, H32 1.090, H33 1.092

Double bonds: C3=N9, S5=O7, S5=O8

C3=N9 E: O2 and C10 on opposite sides

SMILES: CO/C(CS(C)(=O)=O)=N/CC(C)(C)C